Bonds broken and formed, computed (gas phase, 298.15 K, bond dissociation enthalpies in kJ/mol, ±2 kJ/mol)

CCCC(C)COC + chlorine, ClCl -> CCCCl + COCC(C)Cl
Broken: C-C in CCCC(C)COC 368.9, Cl-Cl in chlorine, ClCl 242.0
Formed: C-Cl in CCCCl 356.2, C-Cl in COCC(C)Cl 359.1
ΔH = 610.9 - 715.3 = -104.4 kJ/mol

CCCC(C)COC(C)=O + hydrogen, [H][H] -> CCCC(C)C + acetic acid, CC(=O)O
Broken: C-O in CCCC(C)COC(C)=O 373.7, H-H in hydrogen, [H][H] 435.4
Formed: C-H in CCCC(C)C 425.2, O-H in acetic acid, CC(=O)O 457.3
ΔH = 809.1 - 882.5 = -73.4 kJ/mol